Calculated forces (±0.014 nN), one bond to hydrogen stretched or pressed. Atoms in the order of the SMILES, hydrogens last

molecule	bond	relaxed length (pm)	length (pm)	force on H, away from its neighbour (nN)	energy above the relaxed shape (zJ)
CC(C)(C)C(=O)/C=C\[C@@H](O)OC(F)(F)F	C3–H21	108.9	130.7	-6.383	85